**Reaction enthalpies from bond strengths (calculated, isolated molecules, 298.15 K, bond dissociation enthalpies in kcal/mol, ±0.5 kcal/mol)**

CC(=O)CC#CCC(N)=O + BrBr (bromine) → NC(=O)CC#CBr + CC(=O)CBr
Broken: C-C in CC(=O)CC#CCC(N)=O 121.0, Br-Br in BrBr (bromine) 46.0
Formed: C-Br in NC(=O)CC#CBr 95.7, C-Br in CC(=O)CBr 62.5
ΔH = 167.0 - 158.2 = 8.8 kcal/mol